**Conformers of NCCC(=S)C1CC1, calculated (isolated molecules, atoms numbered as in the SMILES, hydrogens last, from a machine-learned potential, ±0.1 kcal/mol)**

conformer: shape | ΔE (kcal/mol)
1: H9-N1-C2-C3 73°; N1-C2-C3-C4 -72°; C2-C3-C4-S5 -6°; C3-C4-C6-C7 -146° | 0.00
2: H9-N1-C2-C3 -59°; N1-C2-C3-C4 66°; C2-C3-C4-S5 -102°; C3-C4-C6-C7 150° | 0.38
3: H9-N1-C2-C3 59°; N1-C2-C3-C4 -178°; C2-C3-C4-S5 -101°; C3-C4-C6-C7 -141° | 1.14
4: H9-N1-C2-C3 176°; N1-C2-C3-C4 -177°; C2-C3-C4-S5 -100°; C3-C4-C6-C7 -144° | 1.20
5: H9-N1-C2-C3 54°; N1-C2-C3-C4 54°; C2-C3-C4-S5 -116°; C3-C4-C6-C7 154° | 1.67